Calculated deprotonation enthalpies (gas phase, 298.15 K, machine-learned potential, ±0.5 kcal/mol)

O=CC(O)Cl

ion formed	atom	deprotonation enthalpy (kcal/mol)
O=C[C-](O)Cl	C	355.3

NCC1CCO1

ion formed	atom	deprotonation enthalpy (kcal/mol)
[NH-]CC1CCO1	N	393.3

Oc1ccc(O)nn1

ion formed	atom	deprotonation enthalpy (kcal/mol)
[O-]c1ccc(O)nn1	O	343.8

N#CC=CCC(=O)O

ion formed	atom	deprotonation enthalpy (kcal/mol)
N#CC=CCC(=O)[O-]	O	332.8
N#CC=C[CH-]C(=O)O	C	332.9

C=CC=C(O)CSC

ion formed	atom	deprotonation enthalpy (kcal/mol)
C=CC=C([O-])CSC	O	344.8

O=CC1CCC(O)C1

ion formed	atom	deprotonation enthalpy (kcal/mol)
O=C[C-]1CCC(O)C1	C	360.3
O=CC1CCC([O-])C1	O	365.5

CC(=O)CC(Cl)CO

ion formed	atom	deprotonation enthalpy (kcal/mol)
[CH2-]C(=O)CC(Cl)CO	C	348.1